# Calculated deprotonation enthalpies (isolated molecules, 298.15 K, ±2 kJ/mol)

## CN(C)CCCCS

ion formed: atom, deprotonation enthalpy (kJ/mol)
- CN(C)CCCC[S-]: S, 1475.2

## CN(C)CCCCS(C)(=O)=O

- [CH2-]S(=O)(=O)CCCCN(C)C: C, 1534.6
- CN(C)CCC[CH-]S(C)(=O)=O: C, 1542.8

## CN(C)CCCC[N+](=O)[O-]

- CN(C)CCC[CH-][N+](=O)[O-]: C, 1484.7